## Computed geometry (gas phase, Å, at the energy minimum)

27
C10H12N2O2S
N 0.571 0.400 2.036
H 0.736 1.031 -0.290
H -0.492 -3.403 -0.643
H -2.982 3.255 -2.054
C 2.855 -1.824 0.454
C -2.123 1.656 -0.904
O 1.754 0.032 1.370
C 0.447 -2.966 -0.335
C -0.153 1.428 1.469
C 1.645 -3.606 -0.629
N 0.090 1.650 0.170
H -4.072 1.871 -1.747
H -0.359 2.655 -1.579
H -3.667 3.020 -0.451
H 1.642 -4.546 -1.162
H 3.785 -3.520 -0.457
C -3.289 2.498 -1.332
O -2.177 0.455 -0.787
S -1.281 2.221 2.388
H -1.058 3.352 -0.114
C -0.828 2.417 -0.623
C 0.433 -1.754 0.351
H -0.499 -1.251 0.564
C 2.848 -3.029 -0.235
H 3.777 -1.360 0.777
C 1.645 -1.204 0.739
H 0.752 0.522 3.021
SMILES: CC(=O)CNC(=S)NOc1ccccc1

24
C6H13N2OPS
H 4.001 0.947 0.224
S -0.533 2.433 -1.634
H -2.687 0.521 -0.966
C 0.008 1.102 -0.787
H 1.881 1.414 -1.343
C 3.419 0.322 0.902
O -2.163 -1.421 1.381
H -4.661 -1.271 1.712
H 2.354 -1.737 -2.058
C -4.325 -0.461 1.074
H -4.827 -0.516 0.108
H 3.684 -2.061 -0.941
H 4.081 -0.414 1.359
H -2.436 1.510 0.449
H 2.999 0.943 1.691
C 3.033 -1.283 -1.340
H 3.647 -0.537 -1.847
C -2.838 -0.547 0.883
N 1.338 0.767 -0.789
P 2.071 -0.552 0.031
C -2.216 0.528 0.021
H -4.589 0.498 1.520
N -0.803 0.307 -0.076
H -0.438 -0.492 0.426
SMILES: CC(=O)CNC(=S)NP(C)C

22
C5H10N2O3S2
H -1.548 0.261 0.624
H 0.999 -1.081 3.269
H -1.411 2.102 -0.799
N -0.949 -2.080 0.375
H -1.021 1.037 -2.154
O -0.996 -3.088 2.608
H 0.524 3.311 -2.295
S -0.799 -1.816 2.006
C 1.216 2.504 -2.055
N -1.150 0.120 -0.294
C -0.804 1.249 -1.107
H 2.182 2.905 -1.768
C 0.666 1.638 -0.962
H 1.053 -0.430 1.600
O 1.320 1.265 -0.016
C 0.874 -1.312 2.214
H -0.641 -3.000 0.092
S 0.000 -1.529 -2.034
C -0.722 -1.108 -0.607
O -1.636 -0.702 2.332
H 1.519 -2.136 1.922
H 1.323 1.889 -2.950
SMILES: CC(=O)CNC(=S)NS(C)(=O)=O

19
C4H10N2OSSi
H -0.410 3.879 -2.251
Si -0.068 3.856 -0.824
C -0.392 -1.209 0.099
H -0.729 -1.499 -0.901
C 0.520 -2.282 0.651
N 0.541 2.297 -0.310
H -1.184 4.321 0.009
H -0.447 -3.987 -0.197
S -1.811 1.297 -0.908
H 1.480 2.194 0.045
H 1.109 4.719 -0.588
C -0.243 1.186 -0.351
H 0.680 -4.350 1.135
N 0.311 0.039 0.073
H -1.294 -1.144 0.713
H 1.264 -0.001 0.402
H -0.917 -3.633 1.456
C -0.070 -3.657 0.771
O 1.659 -2.024 0.976
SMILES: CC(=O)CNC(=S)N[SiH3]

25
C7H14N2OS
H -0.315 -4.563 0.280
C -0.883 -2.482 0.529
N 0.017 0.145 -0.027
C 0.603 1.856 -1.707
H 1.346 3.223 0.553
C 0.218 1.588 -0.256
H 1.075 -2.839 0.027
H 0.672 2.932 -1.865
N 0.379 -2.119 0.135
C 0.895 -0.842 -0.152
S 2.496 -0.775 -0.597
C -1.138 2.222 0.037
O -1.796 -1.687 0.685
H -2.056 -4.243 0.471
H -0.155 1.456 -2.381
C -1.059 -3.954 0.789
H -0.911 -0.157 0.262
C 1.261 2.148 0.705
H -0.980 -4.126 1.861
H 2.233 1.692 0.536
H -1.903 1.826 -0.632
H -1.440 2.030 1.067
H -1.079 3.298 -0.109
H 0.960 1.968 1.737
H 1.562 1.404 -1.948
SMILES: CC(=O)NC(=S)NC(C)(C)C

16
C4H6F2N2OS
C 0.268 -0.370 -1.406
H -1.112 -0.526 -3.071
C 0.607 0.814 2.645
H -0.040 -1.912 -2.824
H -0.265 1.322 3.042
O 1.425 -0.225 -1.058
S -2.253 0.352 1.563
F 0.885 -0.259 3.420
H -1.733 -0.308 -0.926
F 1.693 1.612 2.690
H 0.614 -0.417 -3.493
N -0.805 -0.160 -0.565
C -0.808 0.210 0.776
C -0.106 -0.825 -2.790
N 0.411 0.425 1.299
H 1.217 0.266 0.698
SMILES: CC(=O)NC(=S)NC(F)F